Isomers (calculated, isolated molecules, 298.15 K)

**C11H20N6O3S (±4 kJ/mol)**

isomer: enthalpy above the lowest of these (kJ/mol)
- CC(=O)N[C@@H]1C[C@@H](S(N)(=O)=O)CN[C@@H]1Cc1ncc(N)[nH]1: 0
- CC(=O)Nc1nc(S(N)(=O)=O)nn1[C@@H](C)C1CCNCC1: 86
- CC(=O)N[C@]1(Cc2nnn[nH]2)CC[C@@](N)(S(C)(=O)=O)CC1: 103

**C5H4F3NO2 (±2 kJ/mol)**

- O=C1C[C@@H](C(F)(F)F)C(=O)N1: 0
- O=C1NC(=O)[C@@H](C(F)F)[C@@H]1F: 70
- O=C(O)/C=C/C=N/C(F)(F)F: 133
- O=C[C@@H]1NC(=O)[C@H]1C(F)(F)F: 165
- COc1nc(C(F)(F)F)co1: 177
- N#C[C@@H](C=O)COC(F)(F)F: 181
- O=C/C=N/C(=O)CC(F)(F)F: 183
- OCc1coc(C(F)(F)F)n1: 184
- COc1coc(C(F)(F)F)n1: 219
- C#C[C@@H](NC(F)(F)F)C(=O)O: 231
- CC#CN(C(=O)O)C(F)(F)F: 233
- O=[N+]([O-])C1=C[C@@H](C(F)(F)F)C1: 493

**C7H9NO4 (±2 kJ/mol)**

- CC(=O)[C@@H]1C[C@H](C(N)=O)C(=O)O1: 0
- CC(=O)C(=O)CCC(=O)C(N)=O: 62
- CC(=O)OC[C@@H](C#N)OC(C)=O: 70
- COC(=O)C[C@@](O)(C#N)C(C)=O: 113
- C=CCC(=O)O/N=C\OC(C)=O: 272
- CC(=O)CCC(=O)/C=C/[N+](=O)[O-]: 409

**C4H6FNO3 (±1.7 kJ/mol)**

- O=C(CCF)O/N=C\O: 0
- CC(=O)OC[C@@H](F)N=O: 77
- O=[N+]([O-])[C@@H]1C[C@@H](F)CO1: 151

**C9H10O3 (±0.9 kJ/mol)**

- C=C[C@@H](O/C=C\C#CC)C(=O)O: 0
- C=C[C@@H](O/C=C/C#CC)C(=O)O: 3

**C8H10ClN3O2 (±3 kJ/mol)**

- CC(=O)Nc1cnc(O[C@@H](C)Cl)nc1: 0
- O=C(Nc1ccnnc1)[C@@H](Cl)CCO: 115

**C7H9N3O (±2 kJ/mol)**

- CC(=O)Nc1cccc(N)n1: 0
- CC(=O)Nc1ccc(N)cn1: 32
- CC(=O)Nc1ccc(N)nc1: 33
- NCc1cccc(C(N)=O)n1: 34
- NCc1ccc(C(N)=O)nc1: 42
- NCc1ccc(C(N)=O)cn1: 55

**C5H11BO3 (±0.8 kJ/mol)**

- OC[C@@H]1CC[C@H]1B(O)O: 0
- OC[C@@H]1CC[C@@H]1B(O)O: 5